## Computed conformers (gas phase, atoms numbered as in the SMILES, hydrogens last, ±0.4 kJ/mol)

### C=C/C(CCCO)=N/O

| conformer | shape | ΔE (kJ/mol) |
| --- | --- | --- |
| 1 | C1-C2-C3-C4 1°; C2-C3-C4-C5 80°; C3-C4-C5-C6 61°; C4-C5-C6-O7 60°; C5-C6-O7-H19 -77°; hydrogen bond O7-H···O9 2.02 Å | 0.0 |
| 2 | C1-C2-C3-C4 -1°; C2-C3-C4-C5 91°; C3-C4-C5-C6 -178°; C4-C5-C6-O7 62°; C5-C6-O7-H19 -178° | 9.0 |
| 3 | C1-C2-C3-C4 0°; C2-C3-C4-C5 93°; C3-C4-C5-C6 -175°; C4-C5-C6-O7 62°; C5-C6-O7-H19 71° | 10.8 |
| 4 | C1-C2-C3-C4 -150°; C2-C3-C4-C5 76°; C3-C4-C5-C6 61°; C4-C5-C6-O7 60°; C5-C6-O7-H19 -76°; hydrogen bond O7-H···O9 2.03 Å | 11.6 |
| 5 | C1-C2-C3-C4 0°; C2-C3-C4-C5 82°; C3-C4-C5-C6 66°; C4-C5-C6-O7 180°; C5-C6-O7-H19 178° | 12.5 |

### C=C/C(CCCO)=N\O

| conformer | shape | ΔE (kJ/mol) |
| --- | --- | --- |
| 1 | C1-C2-C3-C4 -3°; C2-C3-C4-C5 -80°; C3-C4-C5-C6 -52°; C4-C5-C6-O7 -52°; C5-C6-O7-H19 75°; hydrogen bond O7-H···N8 2.23 Å | 0.0 |
| 2 | C1-C2-C3-C4 2°; C2-C3-C4-C5 78°; C3-C4-C5-C6 76°; C4-C5-C6-O7 -69°; C5-C6-O7-H19 65°; hydrogen bond O7-H···N8 2.19 Å | 6.8 |
| 3 | C1-C2-C3-C4 6°; C2-C3-C4-C5 75°; C3-C4-C5-C6 71°; C4-C5-C6-O7 67°; C5-C6-O7-H19 -165° | 9.7 |
| 4 | C1-C2-C3-C4 2°; C2-C3-C4-C5 -177°; C3-C4-C5-C6 -179°; C4-C5-C6-O7 -61°; C5-C6-O7-H19 -179° | 9.9 |
| 5 | C1-C2-C3-C4 -1°; C2-C3-C4-C5 179°; C3-C4-C5-C6 -179°; C4-C5-C6-O7 61°; C5-C6-O7-H19 65° | 9.9 |

### C[S@@](=O)CC(=O)/C=C(\O)CC(=O)O

| conformer | shape | ΔE (kJ/mol) |
| --- | --- | --- |
| 1 | C1-S2-C4-C5 -52°; S2-C4-C5-O6 104°; C4-C5-C7-C8 179°; C7-C8-O9-H20 -1°; C7-C8-C10-C11 -49°; hydrogen bond O9-H···O6 1.64 Å | 0.0 |
| 2 | C1-S2-C4-C5 175°; S2-C4-C5-O6 -115°; C4-C5-C7-C8 179°; C7-C8-O9-H20 -1°; C7-C8-C10-C11 104°; hydrogen bond O9-H···O6 1.67 Å | 0.0 |
| 3 | C1-S2-C4-C5 175°; S2-C4-C5-O6 -118°; C4-C5-C7-C8 -180°; C7-C8-O9-H20 0°; C7-C8-C10-C11 120°; hydrogen bond O9-H···O6 1.67 Å | 1.0 |
| 4 | C1-S2-C4-C5 173°; S2-C4-C5-O6 -121°; C4-C5-C7-C8 -179°; C7-C8-O9-H20 2°; C7-C8-C10-C11 -107°; hydrogen bond O9-H···O6 1.67 Å | 1.3 |
| 5 | C1-S2-C4-C5 -53°; S2-C4-C5-O6 104°; C4-C5-C7-C8 177°; C7-C8-O9-H20 0°; C7-C8-C10-C11 -119°; hydrogen bond O9-H···O6 1.62 Å | 1.6 |

### NN[C@@H]1C[C@H](Cc2cn[nH]n2)S[C@@H](C(N)=O)C1

| conformer | shape | ΔE (kJ/mol) |
| --- | --- | --- |
| 1 | H18-N1-N2-C3 26°; N1-N2-C3-C4 -165°; C4-C5-C6-C7 -57°; C5-C6-C7-C8 -85°; S12-C13-C14-N15 -24°; N2 on C3 equatorial; C6 on C5 equatorial; C14 on C13 axial | 0.0 |
| 2 | H18-N1-N2-C3 26°; N1-N2-C3-C4 -166°; C4-C5-C6-C7 -64°; C5-C6-C7-C8 78°; S12-C13-C14-N15 -28°; N2 on C3 equatorial; C6 on C5 equatorial; C14 on C13 axial | 2.3 |
| 3 | H18-N1-N2-C3 32°; N1-N2-C3-C4 -65°; C4-C5-C6-C7 64°; C5-C6-C7-C8 -111°; S12-C13-C14-N15 -28°; N2 on C3 equatorial; C6 on C5 equatorial; C14 on C13 axial | 6.0 |
| 4 | H18-N1-N2-C3 -149°; N1-N2-C3-C4 -59°; C4-C5-C6-C7 64°; C5-C6-C7-C8 -118°; S12-C13-C14-N15 -24°; N2 on C3 equatorial; C6 on C5 equatorial; C14 on C13 axial | 6.4 |
| 5 | H18-N1-N2-C3 151°; N1-N2-C3-C4 56°; C4-C5-C6-C7 66°; C5-C6-C7-C8 78°; S12-C13-C14-N15 -31°; N2 on C3 equatorial; C6 on C5 equatorial; C14 on C13 axial | 7.6 |

### NN[C@@H]1C[C@H](Cc2cn[nH]n2)S[C@H](C(N)=O)C1

| conformer | shape | ΔE (kJ/mol) |
| --- | --- | --- |
| 1 | H18-N1-N2-C3 154°; N1-N2-C3-C4 -71°; C4-C5-C6-C7 66°; C5-C6-C7-C8 -114°; S12-C13-C14-N15 46°; N2 on C3 equatorial; C6 on C5 equatorial; C14 on C13 equatorial | 0.0 |
| 2 | H18-N1-N2-C3 -87°; N1-N2-C3-C4 -165°; C4-C5-C6-C7 68°; C5-C6-C7-C8 83°; S12-C13-C14-N15 -35°; N2 on C3 equatorial; C6 on C5 equatorial; C14 on C13 equatorial | 0.7 |
| 3 | H18-N1-N2-C3 -30°; N1-N2-C3-C4 -73°; C4-C5-C6-C7 174°; C5-C6-C7-C8 105°; S12-C13-C14-N15 -36°; N2 on C3 equatorial; C6 on C5 equatorial; C14 on C13 equatorial | 2.1 |
| 4 | H18-N1-N2-C3 -88°; N1-N2-C3-C4 -167°; C4-C5-C6-C7 -52°; C5-C6-C7-C8 -77°; S12-C13-C14-N15 44°; N2 on C3 equatorial; C6 on C5 equatorial; C14 on C13 equatorial | 2.1 |
| 5 | H18-N1-N2-C3 -153°; N1-N2-C3-C4 69°; C4-C5-C6-C7 175°; C5-C6-C7-C8 100°; S12-C13-C14-N15 47°; N2 on C3 equatorial; C6 on C5 equatorial; C14 on C13 equatorial | 2.5 |

### CN(C)[C@@H]1CCC[C@@](CCC(N)=O)(OCCF)[C@@]1(S)/C=N/O

| conformer | shape | ΔE (kJ/mol) |
| --- | --- | --- |
| 1 | C1-N2-C4-C5 30°; C7-C8-C9-C10 63°; C8-C9-C10-C11 -87°; C9-C10-C11-N12 151°; C10-C11-N12-H40 -1°; N2 on C4 equatorial; C9 on C8 equatorial; O14 on C8 axial; S19 on C18 axial; C20 on C18 equatorial | 0.0 |
| 2 | C1-N2-C4-C5 25°; C7-C8-C9-C10 -35°; C8-C9-C10-C11 -157°; C9-C10-C11-N12 80°; C10-C11-N12-H40 -170°; N2 on C4 equatorial; C9 on C8 equatorial; O14 on C8 axial; S19 on C18 axial; C20 on C18 equatorial | 1.5 |
| 3 | C1-N2-C4-C5 33°; C7-C8-C9-C10 -16°; C8-C9-C10-C11 174°; C9-C10-C11-N12 127°; C10-C11-N12-H40 -176°; N2 on C4 equatorial; C9 on C8 equatorial; O14 on C8 axial; S19 on C18 axial; C20 on C18 equatorial | 2.3 |
| 4 | C1-N2-C4-C5 -63°; C7-C8-C9-C10 -55°; C8-C9-C10-C11 152°; C9-C10-C11-N12 154°; C10-C11-N12-H40 7°; N2 on C4 equatorial; C9 on C8 equatorial; O14 on C8 axial; S19 on C18 axial; C20 on C18 equatorial | 14.8 |
| 5 | C1-N2-C4-C5 -165°; C7-C8-C9-C10 55°; C8-C9-C10-C11 175°; C9-C10-C11-N12 -158°; C10-C11-N12-H40 179° | 26.7 |